## Vibrations (calculated, isolated molecules, harmonic)

### NCC(=O)OCc1cccs1, C7H9NO2S

Vibrational wavenumbers, cm⁻¹: 25, 33, 62, 73, 136, 180, 224, 267, 296, 310, 445, 529, 574, 580, 613, 678, 716, 733, 768, 847, 872, 909, 918, 923, 963, 995, 999, 1065, 1100, 1160, 1192, 1210, 1229, 1248, 1294, 1380, 1394, 1398, 1418, 1471, 1482, 1506, 1587, 1682, 1796, 3063, 3071, 3109, 3123, 3210, 3227, 3256, 3512, 3588
Zero-point energy: 4.243 eV
Entropy at 298.15 K (vibrations below 60 cm^-1 counted as 60): 446.4 J/(mol K)
Rotational constants (GHz): 2.883, 0.397, 0.381

### C=CCC(=S)CN(C)C, C7H13NS

Vibrational wavenumbers, cm⁻¹: 31, 56, 70, 94, 174, 220, 259, 268, 296, 361, 392, 397, 446, 456, 551, 663, 782, 876, 915, 941, 944, 994, 1022, 1059, 1070, 1084, 1122, 1160, 1200, 1205, 1230, 1288, 1299, 1306, 1321, 1349, 1396, 1444, 1449, 1466, 1471, 1484, 1491, 1505, 1505, 1519, 1686, 2949, 2954, 2975, 3052, 3058, 3077, 3078, 3121, 3123, 3126, 3143, 3157, 3238
Zero-point energy: 5.168 eV
Entropy at 298.15 K (vibrations below 60 cm^-1 counted as 60): 434.0 J/(mol K)
Rotational constants (GHz): 1.392, 1.134, 0.723

### CN(C)c1cnc(S(N)(=O)=O)cn1, C6H10N4O2S

Vibrational wavenumbers, cm⁻¹: 43, 55, 84, 103, 127, 136, 161, 192, 228, 259, 273, 371, 387, 430, 435, 444, 496, 513, 536, 572, 591, 642, 663, 791, 820, 900, 902, 974, 980, 1028, 1087, 1090, 1134, 1150, 1164, 1198, 1230, 1244, 1278, 1340, 1375, 1416, 1432, 1448, 1479, 1492, 1503, 1513, 1521, 1554, 1576, 1585, 1619, 3012, 3021, 3093, 3116, 3149, 3170, 3204, 3211, 3551, 3671
Zero-point energy: 4.821 eV
Entropy at 298.15 K (vibrations below 60 cm^-1 counted as 60): 481.1 J/(mol K)
Rotational constants (GHz): 2.090, 0.359, 0.328

### O=C/C=C/C=C/C1CC1, C8H10O

Vibrational wavenumbers, cm⁻¹: 48, 72, 89, 137, 210, 213, 302, 345, 400, 458, 552, 620, 781, 806, 827, 846, 884, 921, 966, 1007, 1024, 1032, 1052, 1083, 1105, 1131, 1145, 1192, 1206, 1219, 1233, 1317, 1325, 1341, 1413, 1422, 1473, 1516, 1652, 1695, 1742, 2918, 3134, 3136, 3149, 3157, 3163, 3170, 3184, 3238, 3251
Zero-point energy: 4.296 eV
Entropy at 298.15 K (vibrations below 60 cm^-1 counted as 60): 403.3 J/(mol K)
Rotational constants (GHz): 7.667, 0.492, 0.479

### O=C/C=C\C=C\C1CC1, C8H10O

Vibrational wavenumbers, cm⁻¹: 37, 90, 109, 126, 166, 234, 309, 346, 417, 467, 563, 669, 770, 788, 830, 837, 872, 917, 973, 1006, 1016, 1029, 1038, 1051, 1084, 1118, 1134, 1176, 1204, 1229, 1248, 1299, 1338, 1401, 1414, 1457, 1473, 1516, 1634, 1693, 1732, 2960, 3133, 3148, 3149, 3157, 3162, 3191, 3193, 3238, 3251
Zero-point energy: 4.302 eV
Entropy at 298.15 K (vibrations below 60 cm^-1 counted as 60): 401.6 J/(mol K)
Rotational constants (GHz): 4.303, 0.611, 0.556

### C=CO[C@H](/C=C/COC)B(O)O, C7H13BO4

Vibrational wavenumbers, cm⁻¹: 37, 55, 59, 77, 87, 114, 149, 160, 220, 232, 245, 290, 307, 364, 414, 457, 478, 552, 591, 618, 661, 697, 709, 792, 842, 877, 915, 976, 982, 993, 1002, 1010, 1028, 1063, 1098, 1137, 1172, 1186, 1216, 1229, 1238, 1251, 1312, 1324, 1337, 1358, 1399, 1422, 1442, 1463, 1479, 1499, 1510, 1522, 1683, 1729, 2968, 2990, 2998, 3009, 3044, 3140, 3152, 3178, 3180, 3205, 3276, 3814, 3858
Zero-point energy: 5.571 eV
Entropy at 298.15 K (vibrations below 60 cm^-1 counted as 60): 496.9 J/(mol K)
Rotational constants (GHz): 1.275, 0.459, 0.369